**Geometry and vibrations, calculated (gas phase, Å, at the energy minimum)**

**CC(=O)CCC(=O)C[C@H](O)OC(C)=O, C9H14O5**

Vibrational wavenumbers, cm⁻¹: 23, 39, 51, 68, 80, 96, 104, 112, 147, 179, 214, 238, 292, 311, 336, 409, 422, 457, 468, 511, 547, 601, 620, 640, 653, 705, 759, 820, 869, 890, 935, 957, 963, 983, 1024, 1034, 1052, 1070, 1076, 1126, 1159, 1193, 1211, 1236, 1266, 1292, 1336, 1377, 1386, 1390, 1408, 1414, 1419, 1448, 1451, 1470, 1474, 1484, 1485, 1486, 1490, 1752, 1767, 1786, 3044, 3045, 3050, 3056, 3066, 3093, 3117, 3118, 3124, 3126, 3146, 3165, 3179, 3712
Zero-point energy: 6.206 eV
Entropy at 298.15 K (vibrations below 60 cm^-1 counted as 60): 530.1 J/(mol K)
Rotational constants (GHz): 0.892, 0.534, 0.398

28
C9H14O5
H -0.16 -1.41 1.58
C 2.55 1.53 1.39
C -0.80 0.43 2.47
O 1.74 -0.29 2.74
H 1.00 -0.50 -4.13
C 0.39 -0.33 -2.08
C 1.52 0.70 2.09
H -0.66 -2.32 -0.50
H -0.95 -1.75 -2.95
H 1.92 0.69 -3.17
H 2.34 2.59 1.52
H -0.50 0.14 3.47
H -1.84 -1.40 2.09
H -1.69 -0.23 -2.49
H 0.26 1.04 -3.72
H 3.53 1.28 1.77
H -2.35 -2.06 -0.91
C -0.97 -0.99 -2.17
H -2.18 1.44 1.67
O -1.89 1.27 2.58
H 2.50 1.30 0.33
O 0.28 1.18 1.88
C -1.51 -0.48 0.21
O -2.01 0.58 -0.08
O 0.99 -0.28 -1.03
C 0.94 0.26 -3.35
C -1.38 -1.57 -0.83
C -1.06 -0.80 1.62

**C[C@H]1C[C@H]1/C=C/C(F)F, C7H10F2**

Vibrational wavenumbers, cm⁻¹: 38, 85, 107, 133, 194, 259, 306, 338, 402, 431, 520, 547, 623, 766, 837, 846, 889, 916, 980, 990, 1031, 1061, 1076, 1085, 1108, 1147, 1171, 1203, 1207, 1246, 1273, 1330, 1371, 1378, 1405, 1435, 1453, 1500, 1502, 1515, 1727, 3040, 3098, 3111, 3118, 3140, 3149, 3160, 3172, 3180, 3234
Zero-point energy: 4.267 eV
Entropy at 298.15 K (vibrations below 60 cm^-1 counted as 60): 403.7 J/(mol K)
Rotational constants (GHz): 3.736, 0.642, 0.588

19
C7H10F2
H 0.99 0.12 -0.68
H 0.22 2.83 1.91
F 2.01 -3.34 -0.26
H -0.71 2.01 -1.07
H -1.78 1.34 1.74
H -0.55 -2.52 -0.44
C 0.26 -1.83 -0.64
H 2.30 -1.69 -1.34
H 0.75 1.19 2.27
H -1.91 -0.53 0.21
H 1.07 1.90 0.69
C -0.99 1.32 1.00
C -1.07 0.14 0.05
H -2.45 1.75 -0.62
C 0.34 1.83 1.50
F 1.29 -3.11 -2.31
C 0.14 -0.52 -0.45
C -1.42 1.54 -0.41
C 1.52 -2.43 -1.15

**C[C@H]1C[C@@H]1/C=C/C(F)F, C7H10F2**

Vibrational wavenumbers, cm⁻¹: 29, 80, 100, 130, 215, 252, 289, 306, 407, 449, 501, 595, 605, 792, 821, 847, 911, 918, 962, 989, 1062, 1076, 1079, 1099, 1115, 1131, 1142, 1185, 1206, 1238, 1281, 1334, 1357, 1372, 1416, 1429, 1449, 1498, 1504, 1515, 1729, 3034, 3100, 3108, 3110, 3133, 3147, 3154, 3162, 3189, 3237
Zero-point energy: 4.264 eV
Entropy at 298.15 K (vibrations below 60 cm^-1 counted as 60): 404.4 J/(mol K)
Rotational constants (GHz): 4.532, 0.603, 0.582

19
C7H10F2
C 0.77 0.19 1.34
H -0.99 1.26 -1.50
C 1.77 -0.31 2.35
C 0.80 -0.36 -0.07
H -0.22 0.41 1.71
F -3.57 0.49 -1.45
H 1.93 0.43 3.13
F -2.55 0.11 -3.34
C 1.23 1.06 0.20
H 2.73 -0.50 1.87
H -0.79 -1.70 -0.72
H 1.59 -1.07 -0.26
H -2.74 -1.26 -1.91
C -2.53 -0.20 -2.01
C -0.47 -0.66 -0.76
H 2.29 1.27 0.13
H 0.58 1.86 -0.12
C -1.25 0.21 -1.40
H 1.43 -1.24 2.81